Calculated acidities (isolated molecules, 298.15 K, from a machine-learned potential, ±0.02 eV)

O=COC[N+](=O)[O-]:

ion formed: atom | deprotonation enthalpy (eV)
O=CO[CH-][N+](=O)[O-]: C | 15.042

C#CCCOCOCN:

[C-]#CCCOCOCN: C | 16.220